## Deprotonation enthalpies, calculated (gas phase, 298.15 K, machine-learned potential, ±2 kJ/mol)

### Brc1c[nH]c2ccccc12

ion formed	atom	deprotonation enthalpy (kJ/mol)
Brc1c[n-]c2ccccc12	N	1427

### c1nc2cnnnc2[nH]1

ion formed	atom	deprotonation enthalpy (kJ/mol)
c1nc2cnnnc2[n-]1	N	1353